## Computed bond dissociation enthalpies (gas phase, 298.15 K, some bonds left out, machine-learned potential, ±0.5 kcal/mol)

### O=CNC(=O)NF

| bond | radicals formed | bond dissociation enthalpy (kcal/mol) |
| --- | --- | --- |
| N-H | O=C[N]C(=O)NF + hydrogen atom ([H]) | 119.0 |
| C-N | formyl radical ([CH]=O) + [NH]C(=O)NF | 102.2 |
| C-H | O=[C]NC(=O)NF + hydrogen atom ([H]) | 97.6 |
| N-H | O=CNC(=O)[N]F + hydrogen atom ([H]) | 94.4 |
| C-N | O=[C]NC=O + [NH]F | 80.1 |
| F-N | [NH]C(=O)NC=O + fluorine atom ([F]) | 70.6 |

### CS(=O)C1=CC1CCO

| bond | radicals formed | bond dissociation enthalpy (kcal/mol) |
| --- | --- | --- |
| O-H | CS(=O)C1=CC1CC[O] + hydrogen atom ([H]) | 109.5 |
| C-H | CS(=O)C1=[C]C1CCO + hydrogen atom ([H]) | 107.9 |
| C-H | [CH2]S(=O)C1=CC1CCO + hydrogen atom ([H]) | 103.6 |
| C-H | CS(=O)C1=C[C]1CCO + hydrogen atom ([H]) | 99.6 |
| C-O | [CH2]CC1C=C1S(C)=O + hydroxyl radical ([OH]) | 99.5 |
| C-H | CS(=O)C1=CC1[CH]CO + hydrogen atom ([H]) | 98.6 |
| C-H | CS(=O)C1=CC1C[CH]O + hydrogen atom ([H]) | 94.4 |
| C-C | CS(=O)C1=C[CH]1 + [CH2]CO | 89.4 |
| C-C | [CH2]C1C=C1S(C)=O + [CH2]O | 87.2 |
| C-S | C[S]=O + OCCC1[C]=C1 | 64.6 |
| C-S | methyl radical ([CH3]) + O=[S]C1=CC1CCO | 52.0 |

### CC(CO)CS

| bond | radicals formed | bond dissociation enthalpy (kcal/mol) |
| --- | --- | --- |
| O-H | CC(C[O])CS + hydrogen atom ([H]) | 104.8 |
| C-H | [CH2]C(CO)CS + hydrogen atom ([H]) | 101.6 |
| C-H | C[C](CO)CS + hydrogen atom ([H]) | 95.1 |
| C-O | [CH2]C(C)CS + hydroxyl radical ([OH]) | 95.0 |
| C-H | CC([CH]S)CO + hydrogen atom ([H]) | 94.2 |
| C-H | CC([CH]O)CS + hydrogen atom ([H]) | 93.8 |
| C-C | methyl radical ([CH3]) + OC[CH]CS | 87.4 |
| S-H | CC(CO)C[S] + hydrogen atom ([H]) | 86.5 |
| C-C | C[CH]CS + [CH2]O | 84.5 |
| C-C | C[CH]CO + [CH2]S | 82.9 |
| C-S | [CH2]C(C)CO + sulfanyl radical ([SH]) | 75.2 |

### FC(F)c1cnncn1

| bond | radicals formed | bond dissociation enthalpy (kcal/mol) |
| --- | --- | --- |
| C-H | FC(F)c1cnn[c]n1 + hydrogen atom ([H]) | 111.0 |
| C-H | FC(F)c1[c]nncn1 + hydrogen atom ([H]) | 110.2 |
| C-F | fluorine atom ([F]) + F[CH]c1cnncn1 | 105.7 |
| C-C | F[CH]F + [c]1cnncn1 | 97.3 |